Computed effects of one substituent (gas phase, 298.15 K, from a machine-learned potential, ±0.5 kcal/mol):

Exchange of bromine for amino with N:

| substituent | molecule | product | reaction enthalpy (kcal/mol) |
| --- | --- | --- | --- |
| 2-oxopropyl | CC(=O)CC(Br)CO | CC(=O)CC(N)CO + Br | 2.8 |
| carboxymethyl | O=C(O)CC(Br)CO | NC(CO)CC(=O)O + Br | 1.9 |
| ethynyl | C#CC(Br)CO | C#CC(N)CO + Br | 1.5 |
| dimethylphosphino | CP(C)C(Br)CO | CP(C)C(N)CO + Br | 5.7 |
| 2-furyl | OCC(Br)c1ccco1 | NC(CO)c1ccco1 + Br | 2.8 |

Hydrogenation of the C#C bond to C=C with [H][H]:

| substituent | molecule | product | reaction enthalpy (kcal/mol) |
| --- | --- | --- | --- |
| acetamido | CC(=O)CC#CCNC(C)=O | CC(=O)CC=CCNC(C)=O | -43.1 |
| carboxy | CC(=O)CC#CCC(=O)O | CC(=O)CC=CCC(=O)O | -40.6 |
| nitro | CC(=O)CC#CC[N+](=O)[O-] | CC(=O)CC=CC[N+](=O)[O-] | -42.8 |
| hydroxymethyl | CC(=O)CC#CCCO | CC(=O)CC=CCCO | -39.5 |
| hydroxy | CC(=O)CC#CCO | CC(=O)CC=CCO | -41.9 |

Proton affinity:

| substituent | molecule | product | proton affinity (kcal/mol) |
| --- | --- | --- | --- |
| cyanomethyl | C=CSC(C=C)CC#N | C=C[SH+]C(C=C)CC#N | 195.1 |
| methylthio | C=CSC(C=C)SC | C=C[SH+]C(C=C)SC | 201.2 |
| trifluoromethoxy | C=CSC(C=C)OC(F)(F)F | C=C[SH+]C(C=C)OC(F)(F)F | 191.6 |
| carboxy | C=CSC(C=C)C(=O)O | C=C[SH+]C(C=C)C(=O)O | 198.5 |
| fluoromethyl | C=CSC(C=C)CF | C=C[SH+]C(C=C)CF | 199.1 |